# Computed bonds broken and formed (gas phase, 298.15 K, bond dissociation enthalpies in kJ/mol, ±2 kJ/mol)

CC(N)C(=O)OCBr + C → CN + CCC(=O)OCBr; broken N-C in CC(N)C(=O)OCBr 341.7, C-H in C 438.0; formed N-C in CN 352.4, C-H in CCC(=O)OCBr 391.0; ΔH 779.7 - 743.4 = 36.3 kJ/mol